Computed geometry (gas phase, Å, at the energy minimum)

**C#Cc1c(S[C@](/C=N/O)(CCO)[C@@H]2CN2)ccc(C)c1OC, C16H20N2O3S**

Rotational constants (GHz): 0.397, 0.191, 0.150

42
C#Cc1c(S[C@](/C=N/O)(CCO)[C@@H]2CN2)ccc(C)c1OC C16H20N2O3S
C -4.7104 0.2409 0.1195
H 1.6334 -1.2366 -1.2473
C -1.8247 2.2876 1.2104
C 1.4421 1.2829 -0.4147
H 0.6115 0.9304 -1.0168
C -0.5380 -0.9983 0.5377
N 1.2931 2.6326 0.1176
H -3.8633 -1.7106 -2.8611
O 3.1871 2.8737 2.0799
C 2.3867 -0.9246 -0.5269
H 2.1616 1.3285 3.0024
N 3.5278 -1.4869 -0.5154
O 3.5828 -2.4895 -1.4967
H 3.2565 2.5211 -0.7462
H 3.9133 1.3470 3.1575
C -2.6628 -0.6385 -0.5770
S 0.7628 -0.4652 1.6152
C 3.2601 0.5280 1.3107
H -5.4874 0.9009 -0.2527
C -2.6244 -1.9219 -1.1248
C 2.2162 2.3959 -1.0085
C 3.0934 1.5200 2.4614
C -1.6325 -0.1584 0.2461
H -1.4950 -3.7362 -1.2226
C -3.7346 -2.3882 -2.0190
H 2.4202 3.0389 1.5063
H 4.0656 0.8769 0.6625
H -4.6843 -2.4162 -1.4853
H -1.8955 3.2632 1.6246
C -1.7208 1.1691 0.7677
H 0.4134 3.0257 -0.1908
H -4.2960 0.6457 1.0423
C -0.5159 -2.2884 0.0137
H 4.4764 -2.8251 -1.3973
H 0.3138 -2.9367 0.2569
H 1.9277 2.7458 -1.9891
O -3.7143 0.1763 -0.8994
C 2.0458 0.1819 0.4331
H -3.5249 -3.3862 -2.3970
H -5.1286 -0.7496 0.3090
H 3.6005 -0.4207 1.7282
C -1.5384 -2.7353 -0.8142

**N#Cc1ccc([C@H](CN)Cc2ccccc2)cc1, C16H16N2**

Rotational constants (GHz): 0.509, 0.326, 0.225

34
N#Cc1ccc([C@H](CN)Cc2ccccc2)cc1 C16H16N2
H -0.4243 0.4508 2.3203
H -1.3427 -1.4876 3.5369
H 0.2040 -1.6591 -1.4310
C 0.8468 0.2164 -0.6220
C -2.9326 -0.3696 0.2076
C 0.1504 2.1693 -2.0439
C 1.8201 0.8493 0.1560
C 0.9531 -1.1570 -0.8340
H -0.6945 2.1359 0.6064
H -0.7305 2.6698 -2.4481
C 4.0366 -1.9909 1.0706
C -2.8817 -1.8716 2.0907
H -3.3821 -0.0545 -0.7263
H -4.3037 -1.9944 0.4862
N 0.9534 1.6932 -3.1645
H -3.2846 -2.7216 2.6227
C -3.4529 -1.4633 0.8896
C -1.7922 -1.1778 2.6039
C -1.2762 -0.0829 1.9182
C 2.9576 -1.2432 0.4929
H -2.0485 2.0723 -0.5129
H -0.8789 0.3224 -1.8399
C 2.8691 0.1334 0.7113
H 3.6180 0.6280 1.3128
H 1.8181 1.2879 -2.8293
C -0.3154 0.9952 -1.1893
H 0.6669 2.8988 -1.4063
C 1.9960 -1.8892 -0.2834
H 1.2056 2.4605 -3.7720
H 1.7567 1.9145 0.3374
C -1.2490 1.4773 -0.0657
C -1.8389 0.3342 0.7131
N 4.9082 -2.5923 1.5401
H 2.0682 -2.9544 -0.4481

**CN(C)/C=C/CP(C)C, C7H16NP**

Rotational constants (GHz): 3.294, 0.523, 0.513

25
CN(C)/C=C/CP(C)C C7H16NP
H -1.2579 1.5748 4.3154
N 1.0265 -0.6532 -2.0705
H 2.1605 -2.2786 -2.6723
H 1.2360 2.0174 2.8301
H 0.5743 0.8211 -3.4706
H 0.5385 -2.7164 -2.0922
H -2.1066 -0.7480 1.1852
C -1.2437 -0.1232 0.9403
H 1.6654 -0.4441 -4.0416
C 0.6974 1.6030 1.9787
C 1.3933 -2.0436 -1.9379
H -1.6225 0.8246 0.5452
H -2.0723 1.9329 2.7798
C -1.6629 1.1362 3.4042
H -0.0709 -1.8209 0.1524
H 0.0974 2.3914 1.5187
P -0.3462 0.1970 2.5297
H -2.4679 0.4587 3.6874
H -0.2115 0.8474 -1.3515
C 0.1054 -0.1707 -1.1487
C 0.7799 -0.2471 -3.4401
C -0.3674 -0.8026 -0.0634
H 1.7981 -2.2262 -0.9442
H -0.0709 -0.7768 -3.8877
H 1.4279 1.2467 1.2536

**FC(F)(F)/C=N\CS, C3H4F3NS**

Rotational constants (GHz): 3.538, 0.950, 0.901

12
FC(F)(F)/C=N\CS C3H4F3NS
F 0.2976 1.9094 1.9850
H -1.2434 0.0348 1.9578
S 0.8692 -2.1396 -1.2786
F -0.2301 2.1208 -0.0926
H -1.1074 -1.0621 -1.9021
H 1.7865 -1.5470 -0.5069
C 0.1944 1.2527 0.8307
C -0.7529 0.0743 0.9909
C -0.3508 -0.8121 -1.1624
F 1.4251 0.8628 0.4761
N -0.9981 -0.8278 0.1383
H 0.1100 0.1338 -1.4361